Geometry and vibrations of C#CCC/C(=N/O)c1cccs1, C9H9NOS, calculated (isolated molecules, Å, at the energy minimum):

Vibrational wavenumbers, cm⁻¹: 42, 48, 90, 115, 162, 193, 218, 295, 316, 340, 369, 408, 455, 474, 522, 576, 643, 644, 652, 681, 714, 725, 767, 782, 852, 875, 924, 960, 970, 1025, 1052, 1058, 1094, 1104, 1195, 1257, 1284, 1308, 1332, 1363, 1385, 1406, 1462, 1488, 1501, 1548, 1667, 2176, 3052, 3074, 3093, 3131, 3216, 3229, 3249, 3466, 3842
Zero-point energy: 99.9 kcal/mol
Entropy at 298.15 K (vibrations below 60 cm^-1 counted as 60): 450.9 J/(mol K)
Rotational constants (GHz): 1.369, 0.509, 0.385

21
C9H9NOS
N -1.2941 2.0531 0.1296
O -0.6824 3.0465 0.8997
C 2.4199 0.5214 2.5714
H 0.5904 -1.5374 0.7120
C -0.4716 -0.4378 -1.8546
H -0.4320 0.4741 -2.4514
H -1.9539 -3.2099 -3.8562
C -1.3107 -0.1731 -0.5962
H -2.3079 0.1443 -0.8919
C 2.1157 -0.7128 2.0642
H -1.2234 3.8167 0.7124
C -0.7106 0.9131 0.2548
C 0.4491 0.5946 1.0805
C -1.5263 -2.4212 -3.2895
H 0.5550 -0.6834 -1.5808
H 3.2206 0.7787 3.2447
H 2.6689 -1.6104 2.2910
C -1.0332 -1.5225 -2.6555
C 0.9908 -0.6691 1.2118
H -1.4130 -1.0935 -0.0222
S 1.3490 1.7287 2.0262